# Geometry, calculated (isolated molecules, Å, at the energy minimum)

17
C7H5F2N3
C 2.14 -0.58 0.32
C 0.00 0.27 -0.71
N -0.70 1.13 -2.63
H -1.99 -0.49 2.48
H -3.18 0.46 0.51
H 2.58 -0.79 1.30
C -0.07 -0.53 1.52
C -1.45 -0.27 1.57
F 2.82 0.45 -0.25
N -1.75 1.06 -1.88
C 0.69 -0.27 0.39
C -1.37 0.53 -0.67
N 0.37 0.66 -1.95
F 2.36 -1.66 -0.48
C -2.12 0.26 0.48
H 1.27 0.67 -2.38
H 0.42 -0.94 2.39
SMILES: FC(F)c1cccc2nn[nH]c12

24
C6H14O3S
H -1.40 -2.99 1.28
H -2.12 -1.65 0.35
O -0.20 -2.23 -0.15
O 1.76 -0.28 -0.92
C 0.18 0.72 1.24
C -1.49 -2.55 0.29
H 0.04 4.19 2.49
S 0.98 2.05 2.15
C -0.22 -1.66 -1.44
H -1.22 2.95 2.53
H 1.88 1.66 -0.47
O -0.04 1.00 -0.13
C -0.32 3.28 2.02
H -0.91 -0.82 -1.47
H -0.55 -2.40 -2.18
H 0.85 1.29 -1.90
H -0.81 0.54 1.66
C 1.18 -1.22 -1.80
H -0.54 3.49 0.97
C 1.15 0.97 -0.89
H -1.98 -3.27 -0.37
H 0.79 -0.17 1.36
H 1.85 -2.08 -1.79
H 1.16 -0.81 -2.82
SMILES: COCCOCOCSC

43
C15H19N3O5S
C -0.19 2.83 -0.54
C -1.79 0.70 -1.21
C 0.05 -1.00 -0.96
H -4.10 0.03 -2.92
H 1.16 2.33 3.72
H 1.02 -3.37 -2.14
O 2.95 -3.08 -3.74
O 1.60 1.27 -0.45
H 1.88 -0.45 -1.96
N 4.14 -2.47 -1.91
C -2.10 2.46 2.85
C 0.41 1.46 -0.63
O -3.75 0.51 -2.17
H -2.28 1.45 -0.60
C 0.71 -1.35 0.39
H 5.00 -2.48 -2.42
H 0.23 -1.95 2.41
H 0.96 0.10 2.74
O -1.00 -1.90 -1.12
C 0.21 2.02 3.32
H -1.52 -1.62 -1.88
H -0.78 3.86 3.80
H 0.63 3.53 -0.40
H -0.77 -2.71 1.16
O -1.36 -0.86 1.63
H -0.86 2.90 0.32
C -2.22 1.20 2.28
H 1.30 -0.50 0.71
C 1.69 -2.60 -1.79
C 1.10 -1.21 -2.04
C 0.10 0.75 2.76
N -0.45 0.41 -0.94
C -1.12 0.34 2.23
H 4.12 -2.19 -0.94
C 2.99 -2.76 -2.57
N -2.41 0.10 -2.14
C -0.29 -1.78 1.46
C -0.88 2.88 3.37
H 0.65 -1.16 -3.03
H -2.96 3.11 2.89
H -3.17 0.85 1.88
S 1.86 -2.73 0.03
H -0.75 3.10 -1.43
SMILES: CC(=O)N(/C=N/O)[C@@]1(O)C[C@@H](C(N)=O)S[C@@H]1COc1ccccc1